Calculated positions (Å) and forces (eV/Å, ±0.009), distorted molecules. Atoms in the order of the SMILES, hydrogens last

C=C[C@@H](F)C[C@@H](F)C=C

Energy above the relaxed shape: 0.220 eV

atom x y z Fx Fy Fz
C1 1.451 -0.730 2.926 0.148 -0.388 -0.286
C2 0.577 -0.011 2.233 0.835 -1.189 -1.806
C3 0.470 -0.054 0.707 1.124 1.090 1.160
F4 1.499 -0.845 0.177 -0.446 -0.040 0.149
C5 -0.860 -0.542 0.238 0.670 0.650 -1.636
C6 -0.925 -0.500 -1.300 0.702 0.388 -0.106
F7 -2.104 -1.109 -1.652 -0.714 -0.344 -0.288
C8 -0.902 0.892 -1.904 -0.674 -0.770 0.924
C9 0.109 1.335 -2.644 -1.071 1.417 0.452
H10 1.424 -0.729 3.999 0.131 0.074 0.257
H11 2.165 -1.385 2.424 -0.224 0.282 0.191
H12 -0.141 0.588 2.692 -1.042 0.951 0.796
H13 0.680 0.962 0.330 -0.203 -0.296 0.021
H14 -0.966 -1.551 0.549 -0.435 -0.897 0.347
H15 -1.651 0.093 0.601 -0.307 0.099 0.439
H16 -0.106 -1.081 -1.740 -0.149 0.025 0.204
H17 -1.797 1.488 -1.632 0.784 -0.127 -0.385
H18 0.963 0.767 -2.877 0.784 -0.754 -0.194
H19 0.097 2.377 -2.947 0.083 -0.172 -0.239

CO/C(C[SiH3])=N/CCC(C)=O

Energy above the relaxed shape: 3.139 eV

atom x y z Fx Fy Fz
C1 0.712 2.668 0.058 0.195 -1.045 1.425
O2 1.060 1.702 1.233 0.080 10.412 -1.243
C3 1.004 0.552 0.872 -0.273 -7.539 4.799
C4 1.199 -0.318 2.117 1.987 3.474 0.687
Si5 -0.274 -0.365 3.201 0.886 -0.727 2.470
N6 0.602 0.066 -0.149 -2.654 -0.262 -5.554
C7 0.351 -1.331 -0.342 4.634 1.200 -2.888
C8 -0.126 -1.538 -1.790 -1.137 -2.726 0.491
C9 -1.460 -0.908 -2.009 -2.085 -5.017 6.447
C10 -1.551 0.192 -2.754 -1.080 5.889 -7.317
O11 -2.445 -1.311 -1.347 1.288 0.134 -1.066
H12 0.928 3.656 0.360 -0.147 0.851 1.133
H13 -0.318 2.545 -0.274 0.247 -0.259 0.256
H14 1.414 2.507 -0.717 0.413 -0.809 -0.889
H15 2.032 0.245 2.665 -0.988 -0.925 -0.279
H16 1.618 -1.200 1.799 0.606 -2.427 -0.249
H17 -0.673 1.001 3.733 0.144 -0.711 -0.444
H18 0.170 -1.286 4.462 -0.711 1.100 -1.374
H19 -1.271 -1.051 2.444 -1.004 -0.259 -0.267
H20 -0.281 -1.828 0.272 -2.182 -0.970 2.224
H21 1.400 -1.740 -0.186 -1.271 -0.584 -0.555
H22 -0.293 -2.673 -1.922 0.436 1.645 -0.055
H23 0.440 -1.133 -2.579 1.725 0.131 -0.451
H24 -0.822 0.974 -2.579 0.485 -0.125 0.425
H25 -2.543 0.718 -2.832 0.836 -0.986 0.414
H26 -1.292 -0.112 -3.872 -0.429 0.538 1.860

C=CCC/C(=N\CC(=O)OC)OC

Energy above the relaxed shape: 1.126 eV

atom x y z Fx Fy Fz
C1 -0.922 -2.307 -1.737 -0.390 1.710 3.269
C2 -0.936 -1.690 -0.465 0.864 -3.534 -4.188
C3 -0.267 -2.378 0.661 -1.589 1.781 2.938
C4 0.963 -1.622 1.185 -1.509 1.229 0.390
C5 0.511 -0.263 1.699 0.431 0.988 -0.169
N6 0.687 0.880 1.190 0.451 0.555 -2.062
C7 1.226 0.966 -0.180 -0.393 1.313 0.298
C8 0.153 1.563 -1.159 6.732 -0.474 -0.208
O9 -0.967 1.651 -0.970 -5.844 0.292 0.690
O10 0.815 2.038 -2.256 0.088 -0.659 -0.066
C11 -0.031 2.504 -3.325 -0.666 1.530 3.048
O12 -0.099 -0.269 2.898 0.382 -2.071 0.284
C13 -0.528 0.953 3.444 -2.178 -1.807 0.526
H14 -1.424 -1.828 -2.558 -0.022 0.002 -0.248
H15 -0.506 -3.296 -1.864 0.135 0.062 -0.071
H16 -1.428 -0.773 -0.370 -0.459 1.289 0.405
H17 -1.022 -2.418 1.548 1.217 0.044 -1.304
H18 0.002 -3.365 0.491 0.346 -1.795 -0.845
H19 1.338 -2.041 2.082 0.584 -1.080 0.625
H20 1.734 -1.536 0.429 0.052 0.041 0.076
H21 2.054 1.701 -0.214 -0.389 -0.406 0.192
H22 1.611 0.046 -0.600 -0.090 -0.238 -0.172
H23 -0.742 1.762 -3.560 -0.555 -0.916 -0.776
H24 0.619 2.841 -4.079 0.512 0.144 -1.032
H25 -0.608 3.349 -2.866 0.370 -0.445 -0.870
H26 -1.039 0.712 4.385 0.272 -0.191 -0.254
H27 -1.255 1.373 2.801 -0.490 0.820 -0.715
H28 0.248 1.580 3.644 2.138 1.818 0.238

FC(F)c1ccc(-c2ccncc2)[nH]1

Energy above the relaxed shape: 0.515 eV

atom x y z Fx Fy Fz
F1 3.155 -2.596 -0.906 -0.373 -0.006 0.453
C2 2.722 -2.455 0.394 1.168 -0.211 0.140
F3 3.656 -1.618 0.972 -0.365 0.078 -0.162
C4 1.372 -1.892 0.473 -0.275 0.261 0.213
C5 0.200 -2.400 1.009 0.691 -1.789 -0.186
C6 -0.813 -1.487 0.789 1.992 2.498 -0.653
C7 -0.226 -0.318 0.226 0.914 -2.884 0.399
C8 -0.774 0.905 -0.201 -2.759 2.013 0.382
C9 -0.198 1.748 -1.120 -0.825 1.494 -0.599
C10 -0.834 2.965 -1.529 -1.340 -1.841 2.596
N11 -2.008 3.375 -0.999 1.117 -0.603 -0.537
C12 -2.576 2.538 -0.093 -1.764 1.843 -0.527
C13 -2.063 1.359 0.314 1.643 -2.293 0.711
N14 1.103 -0.643 0.009 0.021 1.177 -0.297
H15 2.841 -3.405 0.918 -0.323 -0.007 -0.313
H16 0.088 -3.419 1.406 0.099 0.706 -0.173
H17 -1.796 -1.540 1.063 -2.194 -0.334 0.574
H18 0.709 1.504 -1.596 1.015 -0.307 -0.500
H19 -0.374 3.585 -2.227 0.611 0.949 -1.079
H20 -3.584 2.910 0.249 1.261 -0.627 -0.113
H21 -2.560 0.722 1.077 0.263 0.689 -0.705
H22 1.796 0.030 -0.346 -0.576 -0.803 0.377